## Geometry and vibrations of O=C(O)c1c[nH]cc1OCCOCO, C8H11NO5, computed (isolated molecules, Å, at the energy minimum)

25
C8H11NO5
O -1.538 -2.345 1.919
C -0.672 -1.763 1.322
O -0.224 -2.234 0.137
C -0.060 -0.510 1.783
C -0.425 0.158 2.933
N 0.315 1.290 3.011
C 1.174 1.385 1.939
C 0.954 0.274 1.163
O 1.605 -0.100 0.019
C 1.549 0.851 -1.051
C 0.203 0.824 -1.728
O 0.069 -0.449 -2.330
C -1.246 -0.738 -2.741
O -2.132 -0.865 -1.675
H 0.459 -1.641 -0.223
H -1.160 -0.107 3.670
H 0.250 1.966 3.748
H 1.859 2.205 1.831
H 2.325 0.545 -1.748
H 1.771 1.851 -0.676
H -0.592 0.990 -0.996
H 0.155 1.614 -2.485
H -1.637 0.069 -3.365
H -1.161 -1.657 -3.317
H -1.840 -1.614 -1.141

Harmonic vibrations (cm^-1): 30, 51, 79, 107, 142, 161, 174, 192, 215, 284, 303, 359, 407, 431, 487, 511, 538, 588, 633, 637, 644, 677, 722, 746, 760, 783, 842, 864, 901, 915, 1044, 1056, 1069, 1077, 1093, 1119, 1156, 1162, 1166, 1212, 1266, 1286, 1301, 1323, 1340, 1390, 1409, 1420, 1428, 1432, 1459, 1488, 1497, 1516, 1530, 1562, 1622, 1816, 3005, 3041, 3061, 3067, 3106, 3135, 3280, 3284, 3606, 3687, 3767
Zero-point energy: 523.1 kJ/mol
Entropy at 298.15 K (vibrations below 60 cm^-1 counted as 60): 475.6 J/(mol K)
Rotational constants (GHz): 0.944, 0.590, 0.427